**Calculated enthalpies of homolysis (isolated molecules, 298.15 K, some bonds left out, ±2 kJ/mol)**

**NCc1ccc2c(Cc3ccccc3)c[nH]c2c1**

bond	radicals formed	enthalpy of homolysis (kJ/mol)
C-N	amino radical, [NH2] + [CH2]c1ccc2c(Cc3ccccc3)c[nH]c2c1	303
C-C	[CH2]N + [c]1ccc2c(Cc3ccccc3)c[nH]c2c1	399
C-C	NCc1ccc2[c]c[nH]c2c1 + benzyl radical, [CH2]c1ccccc1	412
C-C	[CH2]c1c[nH]c2cc(CN)ccc12 + phenyl radical, [c]1ccccc1	378
N-H	[NH]Cc1ccc2c(Cc3ccccc3)c[nH]c2c1 + hydrogen atom, [H]	417
C-H	N[CH]c1ccc2c(Cc3ccccc3)c[nH]c2c1 + hydrogen atom, [H]	335
C-H	NCc1[c]cc2c(Cc3ccccc3)c[nH]c2c1 + hydrogen atom, [H]	472
C-H	NCc1c[c]c2c(Cc3ccccc3)c[nH]c2c1 + hydrogen atom, [H]	472
C-H	NCc1ccc2c([CH]c3ccccc3)c[nH]c2c1 + hydrogen atom, [H]	340
C-H	NCc1ccc2c(Cc3[c]cccc3)c[nH]c2c1 + hydrogen atom, [H]	470
C-H	NCc1ccc2c(Cc3c[c]ccc3)c[nH]c2c1 + hydrogen atom, [H]	470
C-H	NCc1ccc2c(Cc3cc[c]cc3)c[nH]c2c1 + hydrogen atom, [H]	472
N-H	NCc1ccc2c(c1)[N]C=C2Cc1ccccc1 + hydrogen atom, [H]	378
C-H	NCc1[c]c2[nH]cc(Cc3ccccc3)c2cc1 + hydrogen atom, [H]	474

**NC1CCC(F)CC1**

bond	radicals formed	enthalpy of homolysis (kJ/mol)
C-N	amino radical, [NH2] + FC1CC[CH]CC1	363
C-F	NC1CC[CH]CC1 + fluorine atom, [F]	483
N-H	[NH]C1CCC(F)CC1 + hydrogen atom, [H]	422
C-H	N[C]1CCC(F)CC1 + hydrogen atom, [H]	382
C-H	NC1[CH]CC(F)CC1 + hydrogen atom, [H]	419
C-H	NC1C[CH]C(F)CC1 + hydrogen atom, [H]	420
C-H	NC1CC[C](F)CC1 + hydrogen atom, [H]	412